# Computed reaction energies (isolated molecules, 298.15 K, machine-learned potential, ±0.8 kcal/mol)

| reaction | type | ΔH (kcal/mol) | Gibbs energy of reaction (kcal/mol) |
| --- | --- | --- | --- |
| C=CC1COC(c2ccccc2)C1 + Cl = ClCCC1COC(c2ccccc2)C1 | addition of hydrogen chloride to the C=C bond | -14.5 | -3.7 |
| C=CC1COC(c2ccccc2)C1 + O = OCCC1COC(c2ccccc2)C1 | addition of water to the C=C bond | -8.1 | 3.1 |
| ClCc1ccon1 + O[N+](=O)[O-] = O=[N+]([O-])c1cc(CCl)no1 + O | nitration of the aromatic ring with nitric acid | -20.1 | -18.9 |
| C=Cc1oc(S)cc1N(C)C + ClCl = C=Cc1oc(S)c(Cl)c1N(C)C + Cl | chlorination of the aromatic ring | -25.5 | -25.4 |
| C=Cc1oc(S)cc1N(C)C + O[N+](=O)[O-] = C=Cc1oc(S)c([N+](=O)[O-])c1N(C)C + O | nitration of the aromatic ring with nitric acid | -27.2 | -25.1 |
| CC1CCCCC1C1CC1 + ClCl = ClCC1CCCCC1C1CC1 + Cl | chlorination of a saturated carbon | -29.6 | -28.9 |
| CC1CCCCC1C1CC1 + [H][H] = CCCC1CCCCC1C | opening of the three-membered ring with hydrogen | -34.6 | -27.3 |
| FC(F)(F)CC=Cc1cccc(C2CC2)c1 + O = OC(Cc1cccc(C2CC2)c1)CC(F)(F)F | addition of water to the C=C bond | -7.9 | 4.0 |
| FC(F)(F)CC=Cc1cccc(C2CC2)c1 + ClCl = FC(F)(F)CC=Cc1cc(Cl)cc(C2CC2)c1 + Cl | chlorination of the aromatic ring | -29.5 | -28.9 |